Distorted molecules, calculated positions (Å), relaxed positions (Å), forces (eV/Å, ±0.009) and work on the way back, half of force times distance (eV). Atoms in the order of the SMILES, hydrogens last

**C=CC[C@@H](C=C)C[C@H](C=C)CO**

atom x y z x0 y0 z0 Fx Fy Fz work
C1 1.759 -3.000 1.955 1.755 -2.973 1.948 -0.802 1.902 0.139 0.027
C2 1.581 -1.688 2.136 1.579 -1.666 2.139 0.136 0.953 -0.015 0.010
C3 0.236 -0.971 2.166 0.241 -0.997 2.197 -0.163 -2.231 0.013 0.029
C4 0.015 0.065 1.076 0.002 0.041 1.083 -0.591 -0.554 -0.306 0.009
C5 0.979 1.200 1.177 0.976 1.179 1.167 -0.547 -2.055 -0.393 0.024
C6 0.653 2.415 1.468 0.641 2.434 1.466 -0.459 2.798 0.562 0.029
C7 0.038 -0.632 -0.304 0.048 -0.620 -0.297 0.777 0.536 0.706 0.010
C8 -0.383 0.317 -1.395 -0.375 0.307 -1.434 0.454 0.354 -1.586 0.031
C9 -1.809 0.740 -1.301 -1.809 0.719 -1.301 -0.756 -1.755 0.391 0.018
C10 -2.281 1.971 -1.380 -2.252 1.975 -1.387 0.796 0.242 -0.140 0.013
C11 -0.166 -0.381 -2.772 -0.169 -0.386 -2.779 0.514 0.830 0.578 -0.005
O12 -0.455 0.465 -3.851 -0.447 0.460 -3.879 2.429 -0.834 -0.856 0.024
H13 2.720 -3.378 1.912 2.741 -3.412 1.921 1.599 -0.903 0.017 0.032
H14 0.927 -3.629 1.817 0.909 -3.637 1.820 -0.785 -0.784 -0.156 0.010
H15 2.463 -1.024 2.286 2.451 -1.035 2.271 -0.606 -0.647 -0.170 0.008
H16 0.149 -0.499 3.111 0.131 -0.490 3.159 -0.070 0.626 1.047 0.029
H17 -0.570 -1.782 2.177 -0.540 -1.759 2.137 0.854 1.101 -0.353 0.033
H18 -0.986 0.483 1.229 -1.000 0.451 1.235 0.001 -0.072 -0.038 0.001
H19 1.978 0.953 1.000 2.016 0.944 0.961 1.566 -0.285 -0.303 0.037
H20 -0.358 2.727 1.658 -0.388 2.705 1.661 -0.404 -0.164 0.009 0.008
H21 1.362 3.234 1.529 1.383 3.218 1.520 0.180 -0.256 -0.019 0.004
H22 -0.593 -1.523 -0.268 -0.603 -1.501 -0.289 -0.112 0.085 -0.064 0.002
H23 1.067 -0.985 -0.499 1.060 -0.989 -0.486 -0.380 0.098 0.044 0.001
H24 0.247 1.235 -1.435 0.249 1.205 -1.426 -0.234 -0.599 0.288 0.010
H25 -2.522 -0.115 -1.173 -2.525 -0.087 -1.156 0.512 0.778 -0.107 0.009
H26 -1.588 2.782 -1.501 -1.563 2.799 -1.524 0.147 0.379 -0.015 0.005
H27 -3.310 2.203 -1.333 -3.305 2.208 -1.311 -0.894 0.112 0.049 -0.001
H28 -0.774 -1.258 -2.831 -0.783 -1.293 -2.820 -0.453 -0.858 0.092 0.018
H29 0.889 -0.671 -2.879 0.873 -0.684 -2.882 -0.351 0.078 0.095 0.002
H30 -1.262 0.874 -3.710 -1.295 0.881 -3.708 -2.355 1.125 0.491 0.043

Sum of the work: 0.470 eV. Energy above the relaxed shape: 0.461 eV

**CC(=O)C/C=N/OC(=O)Cc1ccc(N)cc1**

atom x y z x0 y0 z0 Fx Fy Fz work
C1 -0.360 -1.891 1.353 -0.352 -1.842 1.527 -1.954 4.872 9.492 0.937
C2 -1.470 -1.320 2.603 -1.482 -1.444 2.432 1.521 2.710 -16.949 1.272
O3 -1.651 -1.646 3.611 -1.551 -1.775 3.593 -1.123 -4.364 13.655 0.102
C4 -2.511 -0.427 1.816 -2.559 -0.552 1.812 -6.913 -12.696 0.988 0.957
C5 -2.027 0.708 1.664 -2.044 0.846 1.719 4.690 13.243 1.277 0.909
N6 -1.743 1.298 0.590 -1.766 1.316 0.569 -0.056 0.654 -1.925 0.027
O7 -1.184 2.693 0.744 -1.246 2.624 0.712 -2.459 -4.069 3.304 0.164
C8 -0.720 3.041 -0.373 -0.661 3.107 -0.429 5.048 5.764 -3.413 0.435
O9 -0.247 4.241 -0.335 -0.223 4.221 -0.385 -1.623 -4.039 -1.204 0.051
C10 -0.588 2.037 -1.628 -0.575 2.196 -1.627 1.909 7.883 -1.303 0.638
C11 0.154 0.927 -1.446 0.376 1.041 -1.411 8.531 -3.797 5.207 0.822
C12 0.085 -0.382 -1.841 0.106 -0.210 -1.960 -3.127 6.505 -0.209 0.539
C13 1.010 -1.262 -1.802 0.983 -1.272 -1.798 3.063 -7.926 0.983 0.000
C14 2.064 -1.161 -0.932 2.159 -1.114 -1.066 3.237 2.536 -1.028 0.282
N15 3.040 -2.133 -0.790 3.004 -2.202 -0.828 -1.766 -2.980 -2.094 0.174
C16 2.441 0.211 -0.569 2.434 0.136 -0.509 2.339 -3.258 3.323 0.214
C17 1.508 1.147 -0.630 1.556 1.197 -0.687 -4.583 0.353 -2.786 -0.022
H18 0.288 -2.162 2.031 0.410 -2.373 2.088 3.734 -2.969 3.035 0.628
H19 0.089 -1.098 1.063 0.076 -0.965 1.039 2.172 5.443 -3.251 0.387
H20 -0.705 -2.519 0.797 -0.736 -2.480 0.731 -4.036 -6.796 -6.287 0.138
H21 -2.666 -0.894 0.769 -2.806 -0.903 0.811 -0.219 0.125 1.796 0.052
H22 -3.477 -0.518 2.570 -3.436 -0.591 2.456 2.103 0.534 -2.174 0.148
H23 -1.814 1.226 2.592 -1.863 1.423 2.621 0.206 0.683 0.246 0.066
H24 -1.536 1.990 -1.789 -1.565 1.810 -1.863 -6.008 -1.540 -1.589 0.285
H25 -0.217 2.686 -2.654 -0.237 2.828 -2.446 -0.639 -1.214 3.080 0.241
H26 -0.559 -0.320 -2.585 -0.809 -0.358 -2.520 -3.810 -1.539 -3.327 0.397
H27 0.765 -2.328 -2.222 0.748 -2.238 -2.230 0.688 1.975 0.482 0.081
H28 2.757 -2.946 -1.548 2.961 -2.918 -1.535 2.013 2.525 2.763 0.259
H29 4.011 -1.833 -0.632 3.957 -1.947 -0.627 -0.948 -0.501 -0.602 0.053
H30 3.437 0.296 0.163 3.340 0.277 0.067 -2.583 0.093 -2.221 0.231
H31 1.618 2.111 -0.273 1.798 2.160 -0.251 0.589 1.788 0.731 0.105

Sum of the work: 10.571 eV. Energy above the relaxed shape: 10.735 eV

**CC(=O)NCCCC#N**

atom x y z x0 y0 z0 Fx Fy Fz work
C1 -2.572 0.707 0.347 -2.556 0.681 0.314 1.404 -0.290 -1.444 0.039
C2 -1.456 -0.187 -0.270 -1.463 -0.183 -0.251 -0.248 0.738 2.074 0.022
O3 -1.315 -0.375 -1.452 -1.330 -0.382 -1.448 -0.085 -0.086 -0.814 -0.001
N4 -0.588 -0.709 0.665 -0.604 -0.712 0.667 -0.999 0.245 -1.062 0.007
C5 0.561 -1.433 0.267 0.569 -1.456 0.264 0.137 -0.858 -1.136 0.012
C6 1.794 -0.588 0.107 1.831 -0.610 0.127 2.069 -1.194 0.619 0.058
C7 1.705 0.582 -0.837 1.684 0.564 -0.848 -1.753 -1.119 -1.245 0.035
C8 0.977 1.680 -0.248 0.957 1.691 -0.261 -0.748 1.440 0.375 0.013
N9 0.407 2.582 0.220 0.399 2.578 0.228 0.464 -0.774 -0.316 -0.002
H10 -3.380 0.595 -0.370 -3.423 0.620 -0.337 -0.329 0.304 0.346 0.017
H11 -2.178 1.744 0.347 -2.198 1.710 0.328 -0.350 -0.581 -0.005 0.013
H12 -2.822 0.401 1.347 -2.831 0.393 1.327 -0.243 -0.094 0.276 -0.001
H13 -0.697 -0.449 1.608 -0.697 -0.420 1.622 -0.152 0.298 0.849 0.010
H14 0.339 -1.903 -0.705 0.329 -1.911 -0.695 -0.075 0.238 0.322 0.001
H15 0.723 -2.260 0.949 0.743 -2.254 0.985 0.252 -0.004 0.268 0.007
H16 2.639 -1.265 -0.214 2.629 -1.259 -0.237 -0.869 0.611 0.064 0.005
H17 2.128 -0.241 1.082 2.145 -0.234 1.102 -0.039 0.197 0.222 0.003
H18 2.653 0.917 -1.156 2.665 0.932 -1.144 1.113 0.392 -0.182 0.009
H19 1.150 0.235 -1.756 1.151 0.250 -1.746 0.449 0.534 0.790 0.008

Sum of the work: 0.255 eV. Energy above the relaxed shape: 0.259 eV

**CS(=O)(=O)/C=C/OCCl**

atom x y z x0 y0 z0 Fx Fy Fz work
C1 0.558 -2.009 1.542 0.558 -2.009 1.542 0.008 0.010 -0.004 0.000
S2 1.238 -1.274 0.087 1.238 -1.274 0.087 -0.089 0.013 0.016 0.000
O3 0.985 -2.158 -1.012 0.985 -2.158 -1.012 -0.002 -0.009 -0.014 0.000
O4 2.573 -0.861 0.396 2.573 -0.861 0.396 0.073 0.013 0.013 0.000
C5 0.278 0.167 -0.130 0.278 0.167 -0.130 0.012 -0.022 -0.031 0.000
C6 -0.554 0.214 -1.174 -0.554 0.214 -1.174 0.035 0.406 0.197 0.000
O7 -1.314 1.257 -1.565 -1.314 1.257 -1.565 -0.459 0.776 -0.345 0.000
C8 -1.197 2.522 -0.930 -1.157 2.461 -0.882 3.402 -4.293 3.189 0.276
Cl9 -1.937 2.443 0.725 -1.937 2.443 0.725 -0.020 0.265 -0.468 0.000
H10 0.624 -1.299 2.362 0.624 -1.299 2.362 0.000 -0.009 -0.010 0.000
H11 -0.471 -2.296 1.346 -0.471 -2.296 1.346 0.003 0.002 0.003 0.000
H12 1.171 -2.883 1.749 1.171 -2.883 1.749 -0.004 -0.004 0.003 0.000
H13 0.440 0.959 0.584 0.440 0.959 0.584 -0.005 0.021 0.010 0.000
H14 -0.672 -0.633 -1.833 -0.672 -0.633 -1.833 -0.026 0.014 -0.018 0.000
H15 -0.106 2.694 -0.727 -0.106 2.694 -0.727 -1.065 0.266 -0.390 0.000
H16 -1.658 3.219 -1.468 -1.658 3.219 -1.468 -1.862 2.552 -2.150 0.000

Sum of the work: 0.276 eV. Energy above the relaxed shape: 0.260 eV